# Bond dissociation enthalpies (computed, isolated molecules, 298.15 K, machine-learned potential, ±0.6 kcal/mol)

## COC(=O)C(O)NC(=O)c1ccccc1

| bond | radicals formed | bond dissociation enthalpy (kcal/mol) |
| --- | --- | --- |
| C-O | COC(=O)[CH]NC(=O)c1ccccc1 + [OH] | 79.5 |
| C-H | COC(=O)[C](O)NC(=O)c1ccccc1 + [H] | 79.7 |
| C-N | COC(=O)[CH]O + [NH]C(=O)c1ccccc1 | 80.6 |
| C-C | CO[C]=O + O=C(N[CH]O)c1ccccc1 | 82.7 |
| C-O | [CH3] + [O]C(=O)C(O)NC(=O)c1ccccc1 | 87.7 |
| C-N | COC(=O)C([NH])O + O=[C]c1ccccc1 | 95.7 |
| C-H | [CH2]OC(=O)C(O)NC(=O)c1ccccc1 + [H] | 99.4 |
| C-O | C[O] + O=[C]C(O)NC(=O)c1ccccc1 | 100.5 |
| C-C | COC(=O)C(O)N[C]=O + [c]1ccccc1 | 101.3 |
| N-H | COC(=O)C(O)[N]C(=O)c1ccccc1 + [H] | 106.3 |
| O-H | COC(=O)C([O])NC(=O)c1ccccc1 + [H] | 107.5 |
| C-H | COC(=O)C(O)NC(=O)c1[c]cccc1 + [H] | 111.6 |
| C-H | COC(=O)C(O)NC(=O)c1cc[c]cc1 + [H] | 112.9 |
| C-H | COC(=O)C(O)NC(=O)c1c[c]ccc1 + [H] | 112.9 |

## COC(=O)C(S)NC(=O)c1ccccc1

| bond | radicals formed | bond dissociation enthalpy (kcal/mol) |
| --- | --- | --- |
| C-S | COC(=O)[CH]NC(=O)c1ccccc1 + [SH] | 57.5 |
| C-N | COC(=O)[CH]S + [NH]C(=O)c1ccccc1 | 79.7 |
| C-H | COC(=O)[C](S)NC(=O)c1ccccc1 + [H] | 80.6 |
| C-C | CO[C]=O + O=C(N[CH]S)c1ccccc1 | 83.9 |
| S-H | COC(=O)C([S])NC(=O)c1ccccc1 + [H] | 89.0 |
| C-O | [CH3] + [O]C(=O)C(S)NC(=O)c1ccccc1 | 89.2 |
| C-N | COC(=O)C([NH])S + O=[C]c1ccccc1 | 96.1 |
| C-H | [CH2]OC(=O)C(S)NC(=O)c1ccccc1 + [H] | 100.1 |
| C-O | C[O] + O=[C]C(S)NC(=O)c1ccccc1 | 102.2 |
| C-C | COC(=O)C(S)N[C]=O + [c]1ccccc1 | 103.2 |
| N-H | COC(=O)C(S)[N]C(=O)c1ccccc1 + [H] | 108.1 |
| C-H | COC(=O)C(S)NC(=O)c1[c]cccc1 + [H] | 111.8 |
| C-H | COC(=O)C(S)NC(=O)c1c[c]ccc1 + [H] | 112.9 |
| C-H | COC(=O)C(S)NC(=O)c1cc[c]cc1 + [H] | 112.9 |

## COC(=O)CNC(=O)c1ccccc1

| bond | radicals formed | bond dissociation enthalpy (kcal/mol) |
| --- | --- | --- |
| C-H | COC(=O)[CH]NC(=O)c1ccccc1 + [H] | 83.9 |
| C-C | CO[C]=O + [CH2]NC(=O)c1ccccc1 | 87.3 |
| C-O | [CH3] + [O]C(=O)CNC(=O)c1ccccc1 | 90.1 |
| C-N | [CH2]C(=O)OC + [NH]C(=O)c1ccccc1 | 91.1 |
| C-N | COC(=O)C[NH] + O=[C]c1ccccc1 | 96.8 |
| C-H | [CH2]OC(=O)CNC(=O)c1ccccc1 + [H] | 100.0 |
| C-O | C[O] + O=[C]CNC(=O)c1ccccc1 | 101.9 |
| C-C | COC(=O)CN[C]=O + [c]1ccccc1 | 102.0 |
| N-H | COC(=O)C[N]C(=O)c1ccccc1 + [H] | 108.8 |
| C-H | COC(=O)CNC(=O)c1[c]cccc1 + [H] | 111.1 |
| C-H | COC(=O)CNC(=O)c1c[c]ccc1 + [H] | 112.8 |
| C-H | COC(=O)CNC(=O)c1cc[c]cc1 + [H] | 112.9 |